Conformers, computed (isolated molecules, atoms numbered as in the SMILES, hydrogens last, ±0.4 kJ/mol)

**CCN(O)[C@H](C[C@H]1CCCS[C@@H]1O)[C@H]1S[C@@](N)(C(N)=O)C[C@H]1NC**

conformer: shape | ΔE (kJ/mol)
- 1: C1-C2-N3-O4 169°; C2-N3-O4-H30 -157°; C2-N3-C5-C6 -77°; N3-C5-C6-C7 155°; C5-C6-C7-C8 147°; C6 on C7 equatorial; O13 on C12 equatorial; hydrogen bond O4-H···N23 1.77 Å | 0.00
- 2: C1-C2-N3-O4 71°; C2-N3-O4-H30 -110°; C2-N3-C5-C6 -85°; N3-C5-C6-C7 60°; C5-C6-C7-C8 59°; C6 on C7 equatorial; O13 on C12 equatorial | 1.14
- 3: C1-C2-N3-O4 -73°; C2-N3-O4-H30 124°; C2-N3-C5-C6 -162°; N3-C5-C6-C7 61°; C5-C6-C7-C8 139°; C6 on C7 axial; O13 on C12 axial | 1.92
- 4: C1-C2-N3-O4 75°; C2-N3-O4-H30 -136°; C2-N3-C5-C6 80°; N3-C5-C6-C7 112°; C5-C6-C7-C8 163°; C6 on C7 equatorial; O13 on C12 equatorial | 11.80
- 5: C1-C2-N3-O4 58°; C2-N3-O4-H30 134°; C2-N3-C5-C6 -72°; N3-C5-C6-C7 145°; C5-C6-C7-C8 165°; hydrogen bond N23-H···O20 2.10 Å | 13.28

**CCN(O)[C@H](C[C@H]1CCCS[C@@H]1O)[C@H]1S[C@@](N)(C(N)=O)C[C@@H]1NC**

- 1: C1-C2-N3-O4 61°; C2-N3-O4-H30 131°; C2-N3-C5-C6 -52°; N3-C5-C6-C7 -168°; C5-C6-C7-C8 179°; hydrogen bond O4-H···O20 1.89 Å | 0.00
- 2: C1-C2-N3-O4 -174°; C2-N3-O4-H30 -56°; C2-N3-C5-C6 -177°; N3-C5-C6-C7 130°; C5-C6-C7-C8 179°; hydrogen bond N23-H···O13 2.24 Å | 3.11
- 3: C1-C2-N3-O4 -74°; C2-N3-O4-H30 128°; C2-N3-C5-C6 -166°; N3-C5-C6-C7 74°; C5-C6-C7-C8 156° | 6.18
- 4: C1-C2-N3-O4 68°; C2-N3-O4-H30 62°; C2-N3-C5-C6 77°; N3-C5-C6-C7 55°; C5-C6-C7-C8 56° | 6.28
- 5: C1-C2-N3-O4 -72°; C2-N3-O4-H30 126°; C2-N3-C5-C6 52°; N3-C5-C6-C7 134°; C5-C6-C7-C8 -23°; C6 on C7 equatorial; O13 on C12 equatorial | 7.65

**CCN(O)[C@]1(NC(=O)[C@@H]2COc3nncnc32)CCCO1**

- 1: C1-C2-N3-O4 -75°; C2-N3-O4-H27 151°; C2-N3-C5-N6 62°; N3-C5-N6-C7 -85°; C5-N6-C7-O8 -2°; hydrogen bond N6-H···N16 2.24 Å | 0.00
- 2: C1-C2-N3-O4 -74°; C2-N3-O4-H27 119°; C2-N3-C5-N6 -70°; N3-C5-N6-C7 -75°; C5-N6-C7-O8 -2°; hydrogen bond N6-H···N16 2.16 Å | 4.17
- 3: C1-C2-N3-O4 -177°; C2-N3-O4-H27 171°; C2-N3-C5-N6 52°; N3-C5-N6-C7 -173°; C5-N6-C7-O8 10°; hydrogen bond N6-H···N16 2.16 Å | 7.95
- 4: C1-C2-N3-O4 72°; C2-N3-O4-H27 -120°; C2-N3-C5-N6 -171°; N3-C5-N6-C7 -74°; C5-N6-C7-O8 -7°; hydrogen bond N6-H···N16 2.26 Å | 8.99
- 5: C1-C2-N3-O4 51°; C2-N3-O4-H27 114°; C2-N3-C5-N6 -68°; N3-C5-N6-C7 175°; C5-N6-C7-O8 3°; hydrogen bond N6-H···N16 2.16 Å | 14.22

**CCN(O)[C@]1(SCC#N)CNN[C@@H]1C**

- 1: C1-C2-N3-O4 -69°; C2-N3-O4-H20 -70°; C2-N3-C5-S6 68°; N3-C5-S6-C7 -87°; C5-S6-C7-C8 166° | 0.00
- 2: C1-C2-N3-O4 68°; C2-N3-O4-H20 -139°; C2-N3-C5-S6 163°; N3-C5-S6-C7 -58°; C5-S6-C7-C8 -88° | 3.72
- 3: C1-C2-N3-O4 56°; C2-N3-O4-H20 103°; C2-N3-C5-S6 67°; N3-C5-S6-C7 73°; C5-S6-C7-C8 -100° | 5.59
- 4: C1-C2-N3-O4 -72°; C2-N3-O4-H20 113°; C2-N3-C5-S6 51°; N3-C5-S6-C7 65°; C5-S6-C7-C8 163° | 6.10
- 5: C1-C2-N3-O4 -33°; C2-N3-O4-H20 -113°; C2-N3-C5-S6 -48°; N3-C5-S6-C7 -65°; C5-S6-C7-C8 177° | 7.62

**CCN(O)[C@H]1[C@H](O)C[C@H]1C=O**

- 1: C1-C2-N3-O4 71°; C2-N3-O4-H17 -145°; C2-N3-C5-C6 73°; C5-C6-O7-H20 -56°; C8-C9-C10-O11 -167°; hydrogen bond O4-H···O11 2.27 Å | 0.00
- 2: C1-C2-N3-O4 -57°; C2-N3-O4-H17 -142°; C2-N3-C5-C6 69°; C5-C6-O7-H20 -58°; C8-C9-C10-O11 -167°; hydrogen bond O4-H···O11 2.27 Å | 5.91
- 3: C1-C2-N3-O4 180°; C2-N3-O4-H17 112°; C2-N3-C5-C6 166°; C5-C6-O7-H20 63°; C8-C9-C10-O11 -135° | 6.41
- 4: C1-C2-N3-O4 177°; C2-N3-O4-H17 -112°; C2-N3-C5-C6 -173°; C5-C6-O7-H20 80°; C8-C9-C10-O11 -147° | 8.87

**CCN(O)[C@H]1[C@@H](C=O)C[C@H]1O**

- 1: C1-C2-N3-O4 -71°; C2-N3-O4-H17 154°; C2-N3-C5-C6 176°; C5-C6-C7-O8 -58°; C9-C10-O11-H24 120°; hydrogen bond O4-H···O8 1.90 Å | 0.00
- 2: C1-C2-N3-O4 -60°; C2-N3-O4-H17 -140°; C2-N3-C5-C6 164°; C5-C6-C7-O8 79°; C9-C10-O11-H24 59°; hydrogen bond O4-H···O8 2.02 Å; hydrogen bond O11-H···O4 2.01 Å | 6.48
- 3: C1-C2-N3-O4 177°; C2-N3-O4-H17 -161°; C2-N3-C5-C6 94°; C5-C6-C7-O8 77°; C9-C10-O11-H24 36°; hydrogen bond O4-H···O11 2.08 Å; hydrogen bond O11-H···O8 1.96 Å | 6.75
- 4: C1-C2-N3-O4 66°; C2-N3-O4-H17 66°; C2-N3-C5-C6 -175°; C5-C6-C7-O8 93°; C9-C10-O11-H24 16°; hydrogen bond O4-H···O11 2.00 Å; hydrogen bond O11-H···O8 2.03 Å | 8.59
- 5: C1-C2-N3-O4 72°; C2-N3-O4-H17 -117°; C2-N3-C5-C6 66°; C5-C6-C7-O8 -106°; C9-C10-O11-H24 113° | 8.85